Isomers, computed (gas phase, 298.15 K)

C9H10O5 (±0.2 kcal/mol):

| isomer | ΔH relative to the lowest isomer listed (kcal/mol) |
| --- | --- |
| C=C/C=C(/C(=O)OC)C(=O)C(=O)OC | 0.0 |
| C=C/C=C(\C(=O)OC)C(=O)C(=O)OC | 0.0 |

C8H10 (±0.4 kcal/mol):

| isomer | ΔH relative to the lowest isomer listed (kcal/mol) |
| --- | --- |
| CC1C=CC=CC=C1 | 0.0 |
| C[C@@H]1[C@H]2C=CC=C[C@@H]12 | 5.3 |
| C=C(C)C1C=CC=C1 | 5.6 |
| C=CC1C=CCC=C1 | 7.1 |
| C=CCC1C=CC=C1 | 8.8 |
| C1=CC(C2CC2)C=C1 | 15.0 |
| C#C[C@@H]1CC=CCC1 | 19.7 |
| C#C[C@@H]1C=CCCC1 | 20.9 |
| C#C[C@@H]1C=C(CC)C1 | 44.7 |
| C=CC[C@H]1[C@@H]2C=C[C@@H]21 | 53.6 |
| CC#C[C@@H]1C=C1CC | 62.9 |
| C#CC1=C[C@@H]1C(C)C | 65.8 |

C14H13F (±0.2 kcal/mol):

| isomer | ΔH relative to the lowest isomer listed (kcal/mol) |
| --- | --- |
| CC#C/C=C\[C@@H]1C[C@H]1c1ccc(F)cc1 | 0.0 |
| CC#C/C=C\[C@@H]1C[C@@H]1c1ccc(F)cc1 | 0.2 |
| CC#C/C=C/[C@@H]1C[C@H]1c1ccc(F)cc1 | 0.7 |
| CC#C/C=C/[C@@H]1C[C@@H]1c1ccc(F)cc1 | 0.8 |

C10H9NS2 (±0.6 kcal/mol):

| isomer | ΔH relative to the lowest isomer listed (kcal/mol) |
| --- | --- |
| Sc1nc(Cc2ccccc2)cs1 | 0.0 |
| CSc1cccnc1-c1cccs1 | 7.0 |
| CSC(=S)Cc1ccc(C#N)cc1 | 8.3 |

C8H12O2 (±0.2 kcal/mol):

| isomer | ΔH relative to the lowest isomer listed (kcal/mol) |
| --- | --- |
| CC(=O)O[C@@H]1C[C@H]1C1CC1 | 0.0 |
| CC(=O)O[C@@H]1C[C@@H]1C1CC1 | 0.9 |

C11H23N3O4S (±0.3 kcal/mol):

| isomer | ΔH relative to the lowest isomer listed (kcal/mol) |
| --- | --- |
| CN[C@@]1(OC)CCN(/C=N/O)CC[C@H](S(C)(=O)=O)C1 | 0.0 |
| CN[C@@]1(OC)CCN(/C=N/O)CC[C@@H](S(C)(=O)=O)C1 | 0.0 |
| CN[C@@]1(OC)CCN(/C=N\O)CC[C@H](S(C)(=O)=O)C1 | 2.9 |
| CN[C@@]1(OC)CCN(/C=N\O)CC[C@@H](S(C)(=O)=O)C1 | 3.7 |

C15H17N3O2 (±0.3 kcal/mol):

| isomer | ΔH relative to the lowest isomer listed (kcal/mol) |
| --- | --- |
| NC(=O)[C@@H]1CCO[C@@H]2[C@H]1CC[C@@H]2C#Cc1ccncn1 | 0.0 |
| NC(=O)[C@@H]1CCO[C@@H]2[C@H]1CC[C@H]2C#Cc1ccncn1 | 3.2 |
| NC(=O)[C@@H]1CCO[C@@H]2[C@@H]1CC[C@H]2C#Cc1ccncn1 | 3.8 |
| NC(=O)[C@@H]1CCO[C@H]2[C@@H]1CC[C@@H]2C#Cc1ccncn1 | 4.8 |

C6H9NO (±0.18 kcal/mol):

| isomer | ΔH relative to the lowest isomer listed (kcal/mol) |
| --- | --- |
| N#C[C@@H]1CC[C@@H](O)C1 | 0.0 |
| N#C[C@@H]1CC[C@H](O)C1 | 0.7 |